# Computed conformers (gas phase, atoms numbered as in the SMILES, hydrogens last, from a machine-learned potential, ±0.1 kcal/mol)

## CO[C@H]1CCS[C@H]1CCCc1cnccn1

{"conformer": "1", "shape": "C1-O2-C3-C4 169°; S6-C7-C8-C9 -65°; C7-C8-C9-C10 -178°; C8-C9-C10-C11 64°; C9-C10-C11-C12 -113°", "relative_energy_kcal_per_mol": 0.00}
{"conformer": "2", "shape": "C1-O2-C3-C4 77°; S6-C7-C8-C9 -58°; C7-C8-C9-C10 -54°; C8-C9-C10-C11 -56°; C9-C10-C11-C12 123°", "relative_energy_kcal_per_mol": 0.17}
{"conformer": "3", "shape": "C1-O2-C3-C4 76°; S6-C7-C8-C9 -55°; C7-C8-C9-C10 -56°; C8-C9-C10-C11 -177°; C9-C10-C11-C12 -97°", "relative_energy_kcal_per_mol": 0.58}
{"conformer": "4", "shape": "C1-O2-C3-C4 79°; S6-C7-C8-C9 180°; C7-C8-C9-C10 59°; C8-C9-C10-C11 -86°; C9-C10-C11-C12 -68°", "relative_energy_kcal_per_mol": 0.98}
{"conformer": "5", "shape": "C1-O2-C3-C4 80°; S6-C7-C8-C9 -73°; C7-C8-C9-C10 78°; C8-C9-C10-C11 65°; C9-C10-C11-C12 -113°", "relative_energy_kcal_per_mol": 1.04}

## BrCNc1n[nH]c2c1CCN2CCO[C@H]1CC[C@H]2C[C@H]21

{"conformer": "1", "shape": "Br1-C2-N3-C4 -67°; C2-N3-C4-N5 160°; C10-N11-C12-C13 -160°; N11-C12-C13-O14 -74°; C12-C13-O14-C15 180°; hydrogen bond N6-H···O14 2.04 Å", "relative_energy_kcal_per_mol": 0.00}
{"conformer": "2", "shape": "Br1-C2-N3-C4 -68°; C2-N3-C4-N5 163°; C10-N11-C12-C13 -156°; N11-C12-C13-O14 -68°; C12-C13-O14-C15 172°; hydrogen bond N6-H···O14 2.07 Å", "relative_energy_kcal_per_mol": 0.03}
{"conformer": "3", "shape": "Br1-C2-N3-C4 -67°; C2-N3-C4-N5 161°; C10-N11-C12-C13 -167°; N11-C12-C13-O14 -74°; C12-C13-O14-C15 -81°; hydrogen bond N6-H···O14 2.02 Å", "relative_energy_kcal_per_mol": 1.29}
{"conformer": "4", "shape": "Br1-C2-N3-C4 73°; C2-N3-C4-N5 20°; C10-N11-C12-C13 -168°; N11-C12-C13-O14 -73°; C12-C13-O14-C15 -75°; hydrogen bond N6-H···O14 2.03 Å", "relative_energy_kcal_per_mol": 2.51}
{"conformer": "5", "shape": "Br1-C2-N3-C4 -68°; C2-N3-C4-N5 164°; C10-N11-C12-C13 -67°; N11-C12-C13-O14 -65°; C12-C13-O14-C15 175°", "relative_energy_kcal_per_mol": 5.61}

## BrCNc1n[nH]c2c1CCN2CCO[C@H]1CC[C@@H]2C[C@@H]21

{"conformer": "1", "shape": "Br1-C2-N3-C4 -73°; C2-N3-C4-N5 -21°; C10-N11-C12-C13 -163°; N11-C12-C13-O14 69°; C12-C13-O14-C15 -81°", "relative_energy_kcal_per_mol": 0.00}
{"conformer": "2", "shape": "Br1-C2-N3-C4 -73°; C2-N3-C4-N5 -21°; C10-N11-C12-C13 154°; N11-C12-C13-O14 69°; C12-C13-O14-C15 -146°; hydrogen bond N6-H···O14 2.11 Å", "relative_energy_kcal_per_mol": 0.46}
{"conformer": "3", "shape": "Br1-C2-N3-C4 -67°; C2-N3-C4-N5 159°; C10-N11-C12-C13 70°; N11-C12-C13-O14 174°; C12-C13-O14-C15 174°", "relative_energy_kcal_per_mol": 1.20}
{"conformer": "4", "shape": "Br1-C2-N3-C4 73°; C2-N3-C4-N5 23°; C10-N11-C12-C13 -163°; N11-C12-C13-O14 -41°; C12-C13-O14-C15 -61°; hydrogen bond N6-H···O14 2.12 Å", "relative_energy_kcal_per_mol": 1.46}
{"conformer": "5", "shape": "Br1-C2-N3-C4 -73°; C2-N3-C4-N5 -22°; C10-N11-C12-C13 71°; N11-C12-C13-O14 175°; C12-C13-O14-C15 179°", "relative_energy_kcal_per_mol": 2.32}